Electron affinities of radicals, computed (gas phase, 298.15 K, machine-learned potential, ±0.6 kcal/mol)

| radical | anion | electron affinity (kcal/mol) |
| --- | --- | --- |
| [CH2]C(=O)NC1CNCC1[Si](C)(C)C | [CH2-]C(=O)NC1CNCC1[Si](C)(C)C | 42.0 |
| CC(=O)[N]C1CNCC1[Si](C)(C)C | CC(=O)[N-]C1CNCC1[Si](C)(C)C | 68.4 |
| CC(=O)NC1C[N]CC1[Si](C)(C)C | CC(=O)NC1C[N-]CC1[Si](C)(C)C | 29.7 |